Electron affinities of radicals (calculated, gas phase, 298.15 K, ±0.6 kcal/mol):

radical: anion; electron affinity (kcal/mol)
O=C[C]1CC(S)CO1: O=C[C-]1CC(S)CO1; 31.8
CC(C)[C]1C(=O)OCC1CC(=O)O: CC(C)[C-]1C(=O)OCC1CC(=O)O; 44.2
CC(=O)[CH]OC(=N)Cc1ccco1: CC(=O)[CH-]OC(=N)Cc1ccco1; 46.1
[CH2]C(=O)COC(=N)Cc1ccco1: [CH2-]C(=O)COC(=N)Cc1ccco1; 48.4
CC(C)C1C(=O)OCC1[CH]C(=O)O: CC(C)C1C(=O)OCC1[CH-]C(=O)O; 54.9
O=CC1CC([S])CO1: O=CC1CC([S-])CO1; 60.6
O=C([CH]c1ccc(C(F)(F)F)cc1)c1cccs1: O=C([CH-]c1ccc(C(F)(F)F)cc1)c1cccs1; 63.1
[C]#Cc1ccnc(C=C)c1: [C-]#Cc1ccnc(C=C)c1; 83.3
CC(C)C1C(=O)OCC1CC([O])=O: CC(C)C1C(=O)OCC1CC(=O)[O-]; 90.6
[O]S(=O)(=O)OCc1ccncc1: O=S(=O)([O-])OCc1ccncc1; 117.5